Geometry of COC(=O)c1cc([S@@](C)=O)[nH]n1, C6H8N2O3S, calculated (gas phase, Å, at the energy minimum)

20
COC(=O)c1cc([S@@](C)=O)[nH]n1
H 2.6456 -1.9647 1.6262
H 2.3574 -3.6239 2.2257
C -1.5941 3.7963 -1.2829
C -0.3287 1.8981 -0.8552
H 1.1592 -2.3351 2.5640
S 1.0392 -3.1558 0.3356
C 0.8384 -0.3246 -0.3711
C -0.3195 0.4732 -0.4697
H -1.1516 3.9358 -2.2654
H -1.0498 4.3960 -0.5583
H 1.8529 -0.0270 -0.5637
H -2.6442 4.0626 -1.2919
N -1.4295 -0.2079 -0.1747
C 0.3522 -1.5510 0.0198
O -1.5561 2.4136 -0.9120
N -0.9905 -1.4307 0.1180
O 0.6832 2.5134 -1.0908
O -0.1369 -3.9765 0.7162
C 1.8903 -2.7147 1.8546
H -1.6176 -2.1769 0.3755

Rotational constants (GHz): 2.727, 0.363, 0.333